Computed conformers of CCO[C@]1(C#CN)CNO[C@H]1C#N (gas phase, atoms numbered as in the SMILES, hydrogens last, ±0.1 kcal/mol):

conformer: shape | relative energy (kcal/mol)
- 1: C1-C2-O3-C4 178°; C2-O3-C4-C5 48° | 0.00
- 2: C1-C2-O3-C4 -178°; C2-O3-C4-C5 -53° | 0.45
- 3: C1-C2-O3-C4 67°; C2-O3-C4-C5 40° | 1.49
- 4: C1-C2-O3-C4 -178°; C2-O3-C4-C5 -54° | 2.68
- 5: C1-C2-O3-C4 -70°; C2-O3-C4-C5 -37° | 3.95